Heats of reaction, calculated (gas phase, 298.15 K, ±4 kJ/mol):

reaction	type	reaction enthalpy (kJ/mol)	ΔG (kJ/mol)
O=C(OCCl)c1cccc(C(F)(F)F)c1 + nitric acid (O[N+](=O)[O-]) -> O=C(OCCl)c1ccc([N+](=O)[O-])c(C(F)(F)F)c1 + water (O)	nitration of the aromatic ring with nitric acid	-91.9	-82.8
O=C(OCCl)c1cccc(C(F)(F)F)c1 + water (O) -> O=C(OCO)c1cccc(C(F)(F)F)c1 + hydrogen chloride (Cl)	exchange of chlorine for hydroxyl	-17.7	-12.7
O=C(OCCl)c1cccc(C(F)(F)F)c1 + methane (C) -> Cc1cccc(C(=O)OCCl)c1 + fluoroform (FC(F)F)	exchange of groups with methane	17.2	6.7
O=C(OCCl)c1cccc(C(F)(F)F)c1 + water (O) -> O=C(O)c1cccc(C(F)(F)F)c1 + OCCl	hydrolysis of the C(=O)-O bond	-3.5	-9.0